Geometry of NC(=S)NC1CCC1, C5H10N2S (calculated, gas phase, Å, at the energy minimum)

18
C5H10N2S
N 0.384 -2.179 -1.286
C -0.900 -1.861 -0.970
S -2.196 -2.730 -1.548
N -1.047 -0.816 -0.132
C 0.021 -0.045 0.443
C -0.388 1.057 1.432
C 0.769 1.915 0.873
C 0.741 1.041 -0.399
H 0.481 -2.865 -2.012
H 1.109 -1.488 -1.204
H -2.000 -0.581 0.085
H 0.753 -0.714 0.904
H -1.353 1.478 1.146
H -0.399 0.810 2.489
H 1.684 1.764 1.442
H 0.594 2.980 0.756
H 1.689 0.790 -0.871
H 0.058 1.444 -1.146

Rotational constants (GHz): 4.722, 0.829, 0.751